## Calculated electron affinities of radicals (isolated molecules, 298.15 K, from a machine-learned potential, ±0.02 eV)

radical: anion | electron affinity (eV)
CCC([S])CC(=O)O: CCC([S-])CC(=O)O | 2.377
CCC(S)[CH]C(=O)O: CCC(S)[CH-]C(=O)O | 2.066
CCC(S)CC([O])=O: CCC(S)CC(=O)[O-] | 3.760